## Calculated isomers of C13H16S2 (gas phase, 298.15 K, from a machine-learned potential, ±0.011 eV)

isomer,relative enthalpy (eV)
C=C[C@H](SC)S/C=C/Cc1ccccc1,0.044
C=C[C@H](SC)S/C=C\Cc1ccccc1,0.000